Bond dissociation enthalpies (calculated, gas phase, 298.15 K, machine-learned potential, ±0.4 kcal/mol)

CN(C)C=CC=O:

bond: radicals formed; bond dissociation enthalpy (kcal/mol)
C-N: methyl radical, [CH3] + C[N]C=CC=O; 72.3
C-N: C[N]C + [CH]=CC=O; 102.2
C-C: [CH]=CN(C)C + formyl radical, [CH]=O; 103.6
C-H: [CH2]N(C)C=CC=O + hydrogen atom, [H]; 91.0
C-H: CN(C)[C]=CC=O + hydrogen atom, [H]; 106.7
C-H: CN(C)C=[C]C=O + hydrogen atom, [H]; 113.9
C-H: CN(C)C=C[C]=O + hydrogen atom, [H]; 89.1

CN(C)C=CC=[N+]=[N-]:

C-N: methyl radical, [CH3] + C[N]C=CC=[N+]=[N-]; 56.5
C-N: C[N]C + [CH]=CC=[N+]=[N-]; 94.9
C-C: [CH]=CN(C)C + [CH]=[N+]=[N-]; 101.7
C-H: [CH2]N(C)C=CC=[N+]=[N-] + hydrogen atom, [H]; 90.4
C-H: CN(C)[C]=CC=[N+]=[N-] + hydrogen atom, [H]; 104.4
C-H: CN(C)C=[C]C=[N+]=[N-] + hydrogen atom, [H]; 89.8
C-H: CN(C)C=C[C]=[N+]=[N-] + hydrogen atom, [H]; 84.5

CN(C)C=CCC#N:

C-N: methyl radical, [CH3] + C[N]C=CCC#N; 68.2
C-N: C[N]C + [CH]=CCC#N; 97.2
C-C: [CH]=CN(C)C + [CH2]C#N; 95.3
C-C: [CH2]C=CN(C)C + [C]#N; 104.8
C-H: [CH2]N(C)C=CCC#N + hydrogen atom, [H]; 91.4
C-H: CN(C)[C]=CCC#N + hydrogen atom, [H]; 106.6
C-H: CN(C)C=[C]CC#N + hydrogen atom, [H]; 111.9
C-H: CN(C)C=C[CH]C#N + hydrogen atom, [H]; 76.7

CN(C)C=CCCl:

C-N: methyl radical, [CH3] + C[N]C=CCCl; 68.5
C-N: C[N]C + [CH]=CCCl; 97.2
C-C: [CH]=CN(C)C + [CH2]Cl; 101.2
C-Cl: [CH2]C=CN(C)C + chlorine atom, [Cl]; 69.2
C-H: [CH2]N(C)C=CCCl + hydrogen atom, [H]; 91.0
C-H: CN(C)[C]=CCCl + hydrogen atom, [H]; 106.6
C-H: CN(C)C=[C]CCl + hydrogen atom, [H]; 111.1
C-H: CN(C)C=C[CH]Cl + hydrogen atom, [H]; 83.0